Calculated bond lengths and angles (gas phase, atoms numbered as in the SMILES, hydrogens last)

CCOc1conn1:

| bond | length (Å) |
| --- | --- |
| C1-C2 | 1.506 |
| C2-O3 | 1.437 |
| O3-C4 | 1.335 |
| C4:C5 | 1.357 |
| C5:O6 | 1.340 |
| O6:N7 | 1.401 |
| N7:N8 | 1.267 |
| N8:C4 | 1.368 |

| angle | value (degrees) |
| --- | --- |
| C1-C2-O3 | 106.8 |
| C2-O3-C4 | 115.4 |
| O3-C4-C5 | 128.4 |
| O3-C4-N8 | 124.3 |
| C5-C4-N8 | 107.3 |
| C4-C5-O6 | 107.5 |
| C5-O6-N7 | 107.0 |
| O6-N7-N8 | 108.4 |
| N7-N8-C4 | 109.8 |

C[C@H](C[N+](=O)[O-])OC(=O)Cc1ccc(C#N)cc1:

| bond | length (Å) |
| --- | --- |
| C1-C2 | 1.513 |
| C2-C3 | 1.509 |
| C3-N4 | 1.495 |
| N4=O5 | 1.221 |
| N4-O6 | 1.220 |
| C2-O7 | 1.440 |
| O7-C8 | 1.348 |
| C8=O9 | 1.201 |
| C8-C10 | 1.511 |
| C10-C11 | 1.508 |
| C11:C12 | 1.394 |
| C12:C13 | 1.387 |
| C13:C14 | 1.395 |
| C14-C15 | 1.434 |
| C15#N16 | 1.158 |
| C14:C17 | 1.396 |
| C17:C18 | 1.386 |
| C18:C11 | 1.394 |

| angle | value (degrees) |
| --- | --- |
| C1-C2-C3 | 111.3 |
| C1-C2-O7 | 110.8 |
| C3-C2-O7 | 104.6 |
| C2-C3-N4 | 110.3 |
| C3-N4-O5 | 116.9 |
| C3-N4-O6 | 117.5 |
| O5-N4-O6 | 125.6 |
| C2-O7-C8 | 116.0 |
| O7-C8-O9 | 124.0 |
| O7-C8-C10 | 110.5 |
| O9-C8-C10 | 125.6 |
| C8-C10-C11 | 110.8 |
| C10-C11-C12 | 120.0 |
| C10-C11-C18 | 120.7 |

NNc1cc(C(=O)c2ccc3cncnc3c2)c2cncnc2c1:

| bond | length (Å) |
| --- | --- |
| N1-N2 | 1.403 |
| N2-C3 | 1.382 |
| C3:C4 | 1.424 |
| C4:C5 | 1.369 |
| C5-C6 | 1.495 |
| C6=O7 | 1.216 |
| C6-C8 | 1.497 |
| C8:C9 | 1.420 |
| C9:C10 | 1.367 |
| C10:C11 | 1.416 |
| C11:C12 | 1.414 |
| C12:N13 | 1.311 |
| N13:C14 | 1.362 |
| C14:N15 | 1.310 |
| N15:C16 | 1.362 |
| C16:C17 | 1.415 |
| C5:C18 | 1.429 |
| C18:C19 | 1.412 |
| C19:N20 | 1.317 |
| N20:C21 | 1.355 |
| C21:N22 | 1.311 |
| N22:C23 | 1.362 |
| C23:C24 | 1.412 |
| C24:C3 | 1.376 |
| C17:C8 | 1.376 |
| C23:C18 | 1.412 |
| C16:C11 | 1.408 |

| angle | value (degrees) |
| --- | --- |
| N1-N2-C3 | 120.9 |
| N2-C3-C4 | 117.3 |
| N2-C3-C24 | 123.1 |
| C4-C3-C24 | 119.5 |
| C3-C4-C5 | 121.6 |
| C4-C5-C6 | 119.4 |
| C4-C5-C18 | 119.7 |
| C6-C5-C18 | 120.8 |
| C5-C6-O7 | 120.8 |
| C5-C6-C8 | 119.3 |
| O7-C6-C8 | 119.8 |
| C6-C8-C9 | 117.3 |
| C6-C8-C17 | 122.0 |
| C9-C8-C17 | 120.6 |

CSc1cc(N)nc(OC(C)=O)n1:

| bond | length (Å) |
| --- | --- |
| C1-S2 | 1.797 |
| S2-C3 | 1.748 |
| C3:C4 | 1.387 |
| C4:C5 | 1.394 |
| C5-N6 | 1.362 |
| C5:N7 | 1.343 |
| N7:C8 | 1.314 |
| C8-O9 | 1.380 |
| O9-C10 | 1.365 |
| C10-C11 | 1.496 |
| C10=O12 | 1.197 |
| C8:N13 | 1.319 |
| N13:C3 | 1.340 |

| angle | value (degrees) |
| --- | --- |
| C1-S2-C3 | 101.0 |
| S2-C3-C4 | 118.7 |
| S2-C3-N13 | 118.7 |
| C4-C3-N13 | 122.6 |
| C3-C4-C5 | 116.5 |
| C4-C5-N6 | 122.3 |
| C4-C5-N7 | 121.7 |
| N6-C5-N7 | 116.0 |
| C5-N7-C8 | 115.0 |
| N7-C8-O9 | 115.1 |
| N7-C8-N13 | 129.8 |
| O9-C8-N13 | 115.1 |
| C8-O9-C10 | 115.1 |
| O9-C10-C11 | 110.2 |

O=C(C[C@H]1CC[C@]2(C(F)(F)F)NC[C@H]2C1)c1cn[nH]c1:

| bond | length (Å) |
| --- | --- |
| O1=C2 | 1.217 |
| C2-C3 | 1.514 |
| C3-C4 | 1.521 |
| C4-C5 | 1.551 |
| C5-C6 | 1.549 |
| C6-C7 | 1.520 |
| C7-C8 | 1.530 |
| C8-F9 | 1.340 |
| C8-F10 | 1.339 |
| C8-F11 | 1.346 |
| C7-N12 | 1.486 |
| N12-C13 | 1.503 |
| C13-C14 | 1.541 |
| C14-C15 | 1.505 |
| C2-C16 | 1.469 |
| C16:C17 | 1.415 |
| C17:N18 | 1.325 |
| N18:N19 | 1.349 |
| N19:C20 | 1.342 |
| C15-C4 | 1.548 |
| C20:C16 | 1.383 |
| C14-C7 | 1.525 |

| angle | value (degrees) |
| --- | --- |
| O1-C2-C3 | 122.3 |
| O1-C2-C16 | 120.9 |
| C3-C2-C16 | 116.8 |
| C2-C3-C4 | 114.4 |
| C3-C4-C5 | 108.6 |
| C3-C4-C15 | 111.6 |
| C5-C4-C15 | 115.1 |
| C4-C5-C6 | 117.7 |
| C5-C6-C7 | 108.8 |
| C6-C7-C8 | 110.5 |
| C6-C7-N12 | 123.3 |
| C6-C7-C14 | 108.8 |
| C8-C7-N12 | 108.7 |
| C8-C7-C14 | 117.1 |

O=C(C[C@H]1CC[C@]2(C(F)(F)F)NC[C@@H]2C1)c1cn[nH]c1:

| bond | length (Å) |
| --- | --- |
| O1=C2 | 1.217 |
| C2-C3 | 1.515 |
| C3-C4 | 1.520 |
| C4-C5 | 1.526 |
| C5-C6 | 1.525 |
| C6-C7 | 1.536 |
| C7-C8 | 1.515 |
| C8-F9 | 1.346 |
| C8-F10 | 1.332 |
| C8-F11 | 1.340 |
| C7-N12 | 1.476 |
| N12-C13 | 1.483 |
| C13-C14 | 1.541 |
| C14-C15 | 1.515 |
| C2-C16 | 1.469 |
| C16:C17 | 1.415 |
| C17:N18 | 1.325 |
| N18:N19 | 1.350 |
| N19:C20 | 1.342 |
| C15-C4 | 1.526 |
| C20:C16 | 1.383 |
| C14-C7 | 1.551 |

| angle | value (degrees) |
| --- | --- |
| O1-C2-C3 | 122.1 |
| O1-C2-C16 | 121.0 |
| C3-C2-C16 | 116.9 |
| C2-C3-C4 | 113.9 |
| C3-C4-C5 | 111.5 |
| C3-C4-C15 | 110.2 |
| C5-C4-C15 | 109.5 |
| C4-C5-C6 | 110.5 |
| C5-C6-C7 | 113.7 |
| C6-C7-C8 | 110.9 |
| C6-C7-N12 | 114.8 |
| C6-C7-C14 | 113.7 |
| C8-C7-N12 | 111.6 |
| C8-C7-C14 | 115.8 |